Computed reaction energies (gas phase, 298.15 K, machine-learned potential, ±3 kJ/mol)

{"reaction": "[SiH3]CC=CCl + Cl (hydrogen chloride) -> [SiH3]CCC(Cl)Cl", "type": "addition of hydrogen chloride to the C=C bond", "delta_h_kj_per_mol": -47}
{"reaction": "[SiH3]CC=CCl + Br (hydrogen bromide) -> [SiH3]CCC(Cl)Br", "type": "addition of hydrogen bromide to the C=C bond", "delta_h_kj_per_mol": -53}
{"reaction": "[SiH3]CC=CCl + Br (hydrogen bromide) -> [SiH3]CC(Br)CCl", "type": "addition of hydrogen bromide to the C=C bond", "delta_h_kj_per_mol": -67}
{"reaction": "[SiH3]CC=CCl + C=CC=C (1,3-butadiene) -> [SiH3]CC1CC=CCC1Cl", "type": "Diels-Alder reaction with 1,3-butadiene", "delta_h_kj_per_mol": -167}
{"reaction": "[SiH3]CC=CCl + C (methane) -> CC=CCl + C[SiH3]", "type": "exchange of groups with methane", "delta_h_kj_per_mol": 5}
{"reaction": "[SiH3]CC=CCl + [H][H] (hydrogen) -> [SiH3]CCCCl", "type": "hydrogenation of the C=C bond", "delta_h_kj_per_mol": -116}
{"reaction": "[SiH3]CC=CCl + O (water) -> OC(C[SiH3])CCl", "type": "addition of water to the C=C bond", "delta_h_kj_per_mol": -47}
{"reaction": "[SiH3]CC=CCl + O (water) -> OC(Cl)CC[SiH3]", "type": "addition of water to the C=C bond", "delta_h_kj_per_mol": -50}
{"reaction": "C#CCPCC(F)F + C (methane) -> C#C (acetylene) + CCPCC(F)F", "type": "exchange of groups with methane", "delta_h_kj_per_mol": 31}
{"reaction": "C#CCPCC(F)F + ClCl (chlorine) -> C#CC(Cl)PCC(F)F + Cl (hydrogen chloride)", "type": "chlorination of a saturated carbon", "delta_h_kj_per_mol": -100}
{"reaction": "C#CCPCC(F)F + C (methane) -> C#CCPC + CC(F)F", "type": "exchange of groups with methane", "delta_h_kj_per_mol": -1}
{"reaction": "C#CCPCC(F)F + ClCl (chlorine) -> C#CCPC(Cl)C(F)F + Cl (hydrogen chloride)", "type": "chlorination of a saturated carbon", "delta_h_kj_per_mol": -107}
{"reaction": "C#CCPCC(F)F + [H][H] (hydrogen) -> C=CCPCC(F)F", "type": "hydrogenation of the C#C bond to C=C", "delta_h_kj_per_mol": -168}
{"reaction": "CC(=O)C1CCCCC1C + NO (hydroxylamine) -> CC(=NO)C1CCCCC1C + O (water)", "type": "oxime formation", "delta_h_kj_per_mol": -42}
{"reaction": "CC(=O)C1CCCCC1C + CN (methylamine) -> CN=C(C)C1CCCCC1C + O (water)", "type": "imine formation with methylamine", "delta_h_kj_per_mol": 1}
{"reaction": "CC(=O)C1CCCCC1C + C (methane) -> CC1CCCCC1C + CC=O (acetaldehyde)", "type": "exchange of groups with methane", "delta_h_kj_per_mol": 40}
{"reaction": "CC(=O)C1CCCCC1C + C (methane) -> CC (ethane) + CC1CCCCC1C=O", "type": "exchange of groups with methane", "delta_h_kj_per_mol": 42}
{"reaction": "CC(=O)C1CCCCC1C + CO (methanol) -> COC(C)(O)C1CCCCC1C", "type": "addition of methanol to the carbonyl group", "delta_h_kj_per_mol": -17}
{"reaction": "CC(=O)C1CCCCC1C + ClCl (chlorine) -> CC(=O)C1CCC(Cl)CC1C + Cl (hydrogen chloride)", "type": "chlorination of a saturated carbon", "delta_h_kj_per_mol": -135}
{"reaction": "CC(=O)C1CCCCC1C + C#N (hydrogen cyanide) -> CC1CCCCC1C(C)(O)C#N", "type": "addition of hydrogen cyanide to the carbonyl group", "delta_h_kj_per_mol": -32}
{"reaction": "CC(=O)C1CCCCC1C + O (water) -> CC1CCCCC1C(C)(O)O", "type": "hydration of the carbonyl group", "delta_h_kj_per_mol": -8}
{"reaction": "NCc1c[nH]c(Cl)n1 + ClCl (chlorine) -> NC(Cl)c1c[nH]c(Cl)n1 + Cl (hydrogen chloride)", "type": "chlorination of a saturated carbon", "delta_h_kj_per_mol": -142}
{"reaction": "NCc1c[nH]c(Cl)n1 + ClCl (chlorine) -> NCc1nc(Cl)[nH]c1Cl + Cl (hydrogen chloride)", "type": "chlorination of the aromatic ring", "delta_h_kj_per_mol": -108}
{"reaction": "NCc1c[nH]c(Cl)n1 + C (methane) -> CN (methylamine) + Cc1c[nH]c(Cl)n1", "type": "exchange of groups with methane", "delta_h_kj_per_mol": 18}
{"reaction": "NCc1c[nH]c(Cl)n1 + O[N+](=O)[O-] (nitric acid) -> NCc1nc(Cl)[nH]c1[N+](=O)[O-] + O (water)", "type": "nitration of the aromatic ring with nitric acid", "delta_h_kj_per_mol": -114}
{"reaction": "C=CC(N)C(=O)NCC(C)=O + Br (hydrogen bromide) -> CC(=O)CNC(=O)C(N)C(C)Br", "type": "addition of hydrogen bromide to the C=C bond", "delta_h_kj_per_mol": -81}
{"reaction": "C=CC(N)C(=O)NCC(C)=O + Cl (hydrogen chloride) -> CC(=O)CNC(=O)C(N)CCCl", "type": "addition of hydrogen chloride to the C=C bond", "delta_h_kj_per_mol": -66}
{"reaction": "C=CC(N)C(=O)NCC(C)=O + ClCl (chlorine) -> C=CC(N)C(=O)NCC(=O)CCl + Cl (hydrogen chloride)", "type": "chlorination of a saturated carbon", "delta_h_kj_per_mol": -99}
{"reaction": "C=CC(N)C(=O)NCC(C)=O + BrBr (bromine) -> CC(=O)CNC(=O)C(N)C(Br)CBr", "type": "addition of bromine to the C=C bond", "delta_h_kj_per_mol": -119}
{"reaction": "C=CC(N)C(=O)NCC(C)=O + NO (hydroxylamine) -> C=CC(N)C(=O)NCC(C)=NO + O (water)", "type": "oxime formation", "delta_h_kj_per_mol": -42}
{"reaction": "C=CC(N)C(=O)NCC(C)=O + Br (hydrogen bromide) -> CC(=O)CNC(=O)C(N)CCBr", "type": "addition of hydrogen bromide to the C=C bond", "delta_h_kj_per_mol": -75}
{"reaction": "C=CC(N)C(=O)NCC(C)=O + Cl (hydrogen chloride) -> CC(=O)CNC(=O)C(N)C(C)Cl", "type": "addition of hydrogen chloride to the C=C bond", "delta_h_kj_per_mol": -78}
{"reaction": "C=CC(N)C(=O)NCC(C)=O + ClCl (chlorine) -> C=CC(N)C(=O)NC(Cl)C(C)=O + Cl (hydrogen chloride)", "type": "chlorination of a saturated carbon", "delta_h_kj_per_mol": -121}
{"reaction": "N#CC(CB(O)O)C(F)(F)F + C (methane) -> CC(F)(F)F + N#CCCB(O)O", "type": "exchange of groups with methane", "delta_h_kj_per_mol": -14}
{"reaction": "N#CC(CB(O)O)C(F)(F)F + O (water) -> NC(=O)C(CB(O)O)C(F)(F)F", "type": "addition of water to the C≡N bond", "delta_h_kj_per_mol": -98}
{"reaction": "N#CC(CB(O)O)C(F)(F)F + ClCl (chlorine) -> N#CC(C(Cl)B(O)O)C(F)(F)F + Cl (hydrogen chloride)", "type": "chlorination of a saturated carbon", "delta_h_kj_per_mol": -104}
{"reaction": "N#CC(CB(O)O)C(F)(F)F + C (methane) -> CC(C#N)CB(O)O + FC(F)F (fluoroform)", "type": "exchange of groups with methane", "delta_h_kj_per_mol": 14}
{"reaction": "N#CC(CB(O)O)C(F)(F)F + ClCl (chlorine) -> N#CC(Cl)(CB(O)O)C(F)(F)F + Cl (hydrogen chloride)", "type": "chlorination of a saturated carbon", "delta_h_kj_per_mol": -91}